Bond dissociation enthalpy by substituent, computed (isolated molecules, 298.15 K, ±0.6 kcal/mol):

substituent: molecule, product, bond dissociation enthalpy (kcal/mol)
tert-butyl: CC(=O)NCC(=O)Nc1cccc(C(C)(C)C)c1, CC(=O)NCC(=O)Nc1cc[c]c(C(C)(C)C)c1 + [H], 112.0
carbamoyl: CC(=O)NCC(=O)Nc1cccc(C(N)=O)c1, CC(=O)NCC(=O)Nc1cc[c]c(C(N)=O)c1 + [H], 112.2
cyclopropyl: CC(=O)NCC(=O)Nc1cccc(C2CC2)c1, CC(=O)NCC(=O)Nc1cc[c]c(C2CC2)c1 + [H], 112.7
vinyl: C=Cc1cccc(NC(=O)CNC(C)=O)c1, C=Cc1[c]ccc(NC(=O)CNC(C)=O)c1 + [H], 112.8
mercapto: CC(=O)NCC(=O)Nc1cccc(S)c1, CC(=O)NCC(=O)Nc1cc[c]c(S)c1 + [H], 114.0
acetamido: CC(=O)NCC(=O)Nc1cccc(NC(C)=O)c1, CC(=O)NCC(=O)Nc1cc[c]c(NC(C)=O)c1 + [H], 114.0
acetoxy: CC(=O)NCC(=O)Nc1cccc(OC(C)=O)c1, CC(=O)NCC(=O)Nc1cc[c]c(OC(C)=O)c1 + [H], 114.3
fluoro: CC(=O)NCC(=O)Nc1cccc(F)c1, CC(=O)NCC(=O)Nc1cc[c]c(F)c1 + [H], 115.8

ethynyl: C#CC(NC(=O)c1ccccc1)C(=O)OC, C#C[CH]C(=O)OC + [NH]C(=O)c1ccccc1, 77.9
methylthio: COC(=O)C(NC(=O)c1ccccc1)SC, COC(=O)[CH]SC + [NH]C(=O)c1ccccc1, 80.5
cyano: COC(=O)C(C#N)NC(=O)c1ccccc1, COC(=O)[CH]C#N + [NH]C(=O)c1ccccc1, 81.7
acetyl: COC(=O)C(NC(=O)c1ccccc1)C(C)=O, COC(=O)[CH]C(C)=O + [NH]C(=O)c1ccccc1, 87.7
chloro: COC(=O)C(Cl)NC(=O)c1ccccc1, COC(=O)[CH]Cl + [NH]C(=O)c1ccccc1, 88.2
bromo: COC(=O)C(Br)NC(=O)c1ccccc1, COC(=O)[CH]Br + [NH]C(=O)c1ccccc1, 90.2
fluoro: COC(=O)C(F)NC(=O)c1ccccc1, COC(=O)[CH]F + [NH]C(=O)c1ccccc1, 92.7
methylsulfonyl: COC(=O)C(NC(=O)c1ccccc1)S(C)(=O)=O, COC(=O)[CH]S(C)(=O)=O + [NH]C(=O)c1ccccc1, 93.8

methylsulfonyl: CC(=O)NCC(O)CS(C)(=O)=O, CC(=O)NC[C](O)CS(C)(=O)=O + [H], 88.8
mercapto: CC(=O)NCC(O)CS, CC(=O)NC[C](O)CS + [H], 89.8
benzyl: CC(=O)NCC(O)CCc1ccccc1, CC(=O)NC[C](O)CCc1ccccc1 + [H], 90.0
chloro: CC(=O)NCC(O)CCl, CC(=O)NC[C](O)CCl + [H], 90.5
phenyl: CC(=O)NCC(O)Cc1ccccc1, CC(=O)NC[C](O)Cc1ccccc1 + [H], 91.8
trifluoromethyl: CC(=O)NCC(O)CC(F)(F)F, CC(=O)NC[C](O)CC(F)(F)F + [H], 91.9
methoxycarbonyl: COC(=O)CC(O)CNC(C)=O, COC(=O)C[C](O)CNC(C)=O + [H], 92.3
methoxy: COCC(O)CNC(C)=O, COC[C](O)CNC(C)=O + [H], 93.8